Computed proton affinities (isolated molecules, 298.15 K, from a machine-learned potential, ±2 kJ/mol)

Cc1nc2ccc(C=O)cc2[nH]1:

ion formed	atom	proton affinity (kJ/mol)
Cc1[nH]c2cc(C=O)ccc2[nH+]1	N	945.3
Cc1nc2ccc(C=[OH+])cc2[nH]1	O	880.8

CONC(=O)NS(C)(=O)=O:

ion formed	atom	proton affinity (kJ/mol)
CONC(=[OH+])NS(C)(=O)=O	O	870.2

CC(C)(Br)CS:

ion formed	atom	proton affinity (kJ/mol)
CC(C)(Br)C[SH2+]	S	797.5

NC(=O)CC=CCOP(=O)(O)O:

ion formed	atom	proton affinity (kJ/mol)
NC(=O)CC=CCOP(O)(O)=[OH+]	O	936.5
NC(=[OH+])CC=CCOP(=O)(O)O	O	935.4